Computed forces (±9 meV/Å), one bond to hydrogen stretched or pressed. Atoms in the order of the SMILES, hydrogens last

molecule,bond,relaxed length (Å),length (Å),"force on H, away from its neighbour (meV/Å)",energy above the relaxed shape (meV)
C/C=N/OC(=O)CO,C2–H12,1.086,0.999,3802,152
N#CCCC=C=C[C@H]1CO1,C4–H14,1.090,1.309,-3843,516
O=C1C[C@H](CCO)CO1,C3–H10,1.093,1.421,-4372,973
CC(C)COCOCC=O,C1–H13,1.089,1.002,3743,150